# Bond lengths and angles (computed, gas phase, atoms numbered as in the SMILES, hydrogens last)

## CC(=O)c1nc(C(=O)O)co1

bond: length (Å)
- C1-C2: 1.499
- C2=O3: 1.209
- C2-C4: 1.488
- C4:N5: 1.294
- N5:C6: 1.383
- C6-C7: 1.470
- C7=O8: 1.205
- C7-O9: 1.339
- C6:C10: 1.358
- C10:O11: 1.348
- O11:C4: 1.357

angle: value (degrees)
- C1-C2-O3: 124.5
- C1-C2-C4: 115.5
- O3-C2-C4: 120.0
- C2-C4-N5: 127.2
- C2-C4-O11: 118.4
- N5-C4-O11: 114.4
- C4-N5-C6: 104.0
- N5-C6-C7: 125.5
- N5-C6-C10: 108.9
- C7-C6-C10: 125.6
- C6-C7-O8: 123.2
- C6-C7-O9: 112.8
- O8-C7-O9: 124.0
- C6-C10-O11: 108.2

## CC(=O)c1nc(C(F)(F)F)co1

bond: length (Å)
- C1-C2: 1.499
- C2=O3: 1.208
- C2-C4: 1.489
- C4:N5: 1.296
- N5:C6: 1.379
- C6-C7: 1.488
- C7-F8: 1.337
- C7-F9: 1.332
- C7-F10: 1.333
- C6:C11: 1.353
- C11:O12: 1.353
- O12:C4: 1.353

angle: value (degrees)
- C1-C2-O3: 124.6
- C1-C2-C4: 115.5
- O3-C2-C4: 119.9
- C2-C4-N5: 127.1
- C2-C4-O12: 118.6
- N5-C4-O12: 114.4
- C4-N5-C6: 103.8
- N5-C6-C7: 122.0
- N5-C6-C11: 109.5
- C7-C6-C11: 128.4
- C6-C7-F8: 110.1
- C6-C7-F9: 111.8
- C6-C7-F10: 111.7
- F8-C7-F9: 107.8

## CC(=O)c1nc(N(C)C)co1

bond: length (Å)
- C1-C2: 1.501
- C2=O3: 1.210
- C2-C4: 1.484
- C4:N5: 1.300
- N5:C6: 1.381
- C6-N7: 1.381
- N7-C8: 1.454
- N7-C9: 1.447
- C6:C10: 1.366
- C10:O11: 1.368
- O11:C4: 1.340

angle: value (degrees)
- C1-C2-O3: 123.9
- C1-C2-C4: 115.6
- O3-C2-C4: 120.5
- C2-C4-N5: 126.4
- C2-C4-O11: 118.8
- N5-C4-O11: 114.8
- C4-N5-C6: 104.5
- N5-C6-N7: 121.6
- N5-C6-C10: 108.5
- N7-C6-C10: 129.9
- C6-N7-C8: 115.2
- C6-N7-C9: 113.7
- C8-N7-C9: 114.0
- C6-C10-O11: 107.9

## CC(=O)c1nc([N+](=O)[O-])co1

bond: length (Å)
- C1-C2: 1.498
- C2=O3: 1.208
- C2-C4: 1.491
- C4:N5: 1.297
- N5:C6: 1.366
- C6-N7: 1.442
- N7=O8: 1.226
- N7-O9: 1.216
- C6:C10: 1.355
- C10:O11: 1.349
- O11:C4: 1.357

angle: value (degrees)
- C1-C2-O3: 124.9
- C1-C2-C4: 115.4
- O3-C2-C4: 119.6
- C2-C4-N5: 127.1
- C2-C4-O11: 118.5
- N5-C4-O11: 114.4
- C4-N5-C6: 103.2
- N5-C6-N7: 123.1
- N5-C6-C10: 110.9
- N7-C6-C10: 126.0
- C6-N7-O8: 115.6
- C6-N7-O9: 118.1
- O8-N7-O9: 126.4
- C6-C10-O11: 106.8

## CC(C)(C)c1coc(C(C)(C)C)n1

bond: length (Å)
- C1-C2: 1.530
- C2-C3: 1.525
- C2-C4: 1.530
- C2-C5: 1.498
- C5:C6: 1.350
- C6:O7: 1.371
- O7:C8: 1.356
- C8-C9: 1.497
- C9-C10: 1.532
- C9-C11: 1.524
- C9-C12: 1.532
- C8:N13: 1.292
- N13:C5: 1.398

angle: value (degrees)
- C1-C2-C3: 109.8
- C1-C2-C4: 109.3
- C1-C2-C5: 109.0
- C3-C2-C4: 109.8
- C3-C2-C5: 110.0
- C4-C2-C5: 109.0
- C2-C5-C6: 130.5
- C2-C5-N13: 121.3
- C6-C5-N13: 108.1
- C5-C6-O7: 108.5
- C6-O7-C8: 104.4
- O7-C8-C9: 117.2
- O7-C8-N13: 113.9
- C9-C8-N13: 128.9

## CC(C)(C)c1coc(C(F)(F)F)n1

bond: length (Å)
- C1-C2: 1.525
- C2-C3: 1.530
- C2-C4: 1.531
- C2-C5: 1.498
- C5:C6: 1.354
- C6:O7: 1.370
- O7:C8: 1.342
- C8-C9: 1.499
- C9-F10: 1.322
- C9-F11: 1.335
- C9-F12: 1.335
- C8:N13: 1.285
- N13:C5: 1.397

angle: value (degrees)
- C1-C2-C3: 110.0
- C1-C2-C4: 109.9
- C1-C2-C5: 109.7
- C3-C2-C4: 109.4
- C3-C2-C5: 108.9
- C4-C2-C5: 108.8
- C2-C5-C6: 130.5
- C2-C5-N13: 121.4
- C6-C5-N13: 108.1
- C5-C6-O7: 108.7
- C6-O7-C8: 103.4
- O7-C8-C9: 116.5
- O7-C8-N13: 115.9
- C9-C8-N13: 127.7